## Enthalpies of isomers, calculated (isolated molecules, 298.15 K, ±0.9 kJ/mol)

### C10H12ClN

isomer: relative enthalpy (kJ/mol)
ClC/N=C/CCc1ccccc1: 0
ClC/N=C\CCc1ccccc1: 8

### C5H10O4S

CS(=O)(=O)[C@H]1C[C@H](O)CO1: 9
CS(=O)(=O)[C@H]1C[C@@H](O)CO1: 0